**Bonds broken and formed (computed, gas phase, 298.15 K, bond dissociation enthalpies in kJ/mol, ±2 kJ/mol)**

O=C1OC(C(F)(F)F)CC1[N+](=O)[O-] + ClCl → O=C1OC(C(F)(F)F)CC1(Cl)[N+](=O)[O-] + Cl: ΔH -92 kJ/mol
  broken: C-H in O=C1OC(C(F)(F)F)CC1[N+](=O)[O-] 407, Cl-Cl in ClCl 242
  formed: C-Cl in O=C1OC(C(F)(F)F)CC1(Cl)[N+](=O)[O-] 310, H-Cl in Cl 431

O=C1OC(C2CC2)CC1C1CC1 + CCl → CC1CC(C2CC2)OC1=O + ClC1CC1: ΔH -1 kJ/mol
  broken: C-C in O=C1OC(C2CC2)CC1C1CC1 391, C-Cl in CCl 350
  formed: C-C in CC1CC(C2CC2)OC1=O 358, C-Cl in ClC1CC1 384

O=C1OC(C2CC2)CC1[N+](=O)[O-] + Br → BrC1CC1 + O=C1OCCC1[N+](=O)[O-]: ΔH 49 kJ/mol
  broken: C-C in O=C1OC(C2CC2)CC1[N+](=O)[O-] 420, Br-H in Br 365
  formed: C-Br in BrC1CC1 324, C-H in O=C1OCCC1[N+](=O)[O-] 412